Bond strengths of O=C(O)C1CCCO1 (calculated, isolated molecules, 298.15 K, some bonds left out, machine-learned potential, ±1.9 kJ/mol)

{"bond": "C-O", "radicals_formed": "O=[C]C1CCCO1 + [OH]", "bond_dissociation_enthalpy_kj_per_mol": 458.9}
{"bond": "C-H", "radicals_formed": "O=C(O)C1C[CH]CO1 + [H]", "bond_dissociation_enthalpy_kj_per_mol": 415.6}
{"bond": "C-H", "radicals_formed": "O=C(O)C1[CH]CCO1 + [H]", "bond_dissociation_enthalpy_kj_per_mol": 415.2}
{"bond": "C-H", "radicals_formed": "O=C(O)C1CC[CH]O1 + [H]", "bond_dissociation_enthalpy_kj_per_mol": 400.0}
{"bond": "C-C", "radicals_formed": "O=[C]O + [CH]1CCCO1", "bond_dissociation_enthalpy_kj_per_mol": 364.5}
{"bond": "C-H", "radicals_formed": "O=C(O)[C]1CCCO1 + [H]", "bond_dissociation_enthalpy_kj_per_mol": 354.6}